Proton affinities (calculated, isolated molecules, 298.15 K, ±0.6 kcal/mol)

**O=Cc1nonc1Oc1nnno1**

ion formed,atom,proton affinity (kcal/mol)
O=Cc1nonc1Oc1[nH+]nno1,N,187.5
O=Cc1no[nH+]c1Oc1nnno1,N,178.8
O=Cc1nonc1Oc1n[nH+]no1,N,178.4
O=Cc1[nH+]onc1Oc1nnno1,N,172.7
O=Cc1nonc1Oc1nn[nH+]o1,N,169.9

**CC(C)CNC(=O)OCCc1ccccc1**

ion formed,atom,proton affinity (kcal/mol)
CC(C)CNC(=[OH+])OCCc1ccccc1,O,213.9
CC(C)CNC(=O)[OH+]CCc1ccccc1,O,192.7

**CC(=O)C1CCN(Cl)C(=O)C1**

ion formed,atom,proton affinity (kcal/mol)
CC(=O)C1CCN(Cl)C(=[OH+])C1,O,216.1
CC(=[OH+])C1CCN(Cl)C(=O)C1,O,200.7

**O=P(O)(O)Oc1cccc(-c2ccc(Cl)cc2)c1**

ion formed,atom,proton affinity (kcal/mol)
OP(O)(=[OH+])Oc1cccc(-c2ccc(Cl)cc2)c1,O,203.7
O=P(O)(O)[OH+]c1cccc(-c2ccc(Cl)cc2)c1,O,176.2
O=P(O)([OH2+])Oc1cccc(-c2ccc(Cl)cc2)c1,O,171.9

**FC(F)(F)N1CCN(C(F)(F)F)CC1**

ion formed,atom,proton affinity (kcal/mol)
FC(F)(F)N1CC[NH+](C(F)(F)F)CC1,N,198.4

**FC(F)(F)c1cccc(OCC2CC2)c1**

ion formed,atom,proton affinity (kcal/mol)
FC(F)(F)c1cccc([OH+]CC2CC2)c1,O,189.4

**NNc1scnc1O**

ion formed,atom,proton affinity (kcal/mol)
NNc1sc[nH+]c1O,N,222.3
[NH3+]Nc1scnc1O,N,212.2
N[NH2+]c1scnc1O,N,208.4

**O=C(CS)OCCc1ccccc1**

ion formed,atom,proton affinity (kcal/mol)
[OH+]=C(CS)OCCc1ccccc1,O,203.8
O=C(C[SH2+])OCCc1ccccc1,S,198.4
O=C(CS)[OH+]CCc1ccccc1,O,189.7

**CC(=O)c1cccc(S(=O)(=O)NCC(C)C)c1**

ion formed,atom,proton affinity (kcal/mol)
CC(=[OH+])c1cccc(S(=O)(=O)NCC(C)C)c1,O,201.2
CC(=O)c1cccc(S(=O)(=[OH+])NCC(C)C)c1,O,199.0

**COC1=CC1c1ccco1**

ion formed,atom,proton affinity (kcal/mol)
C[OH+]C1=CC1c1ccco1,O,180.4

**ON=C(O)n1ncnn1**

ion formed,atom,proton affinity (kcal/mol)
ON=C(O)n1nc[nH+]n1,N,202.4
ON=C(O)n1ncn[nH+]1,N,192.5
ON=C(O)n1nnc[nH+]1,N,191.7
ON=C([OH2+])n1ncnn1,O,160.2